Calculated electron affinities of radicals (isolated molecules, 298.15 K, ±2 kJ/mol):

radical,anion,electron affinity (kJ/mol)
C=C[N]C(C=C)c1cccs1,C=C[N-]C(C=C)c1cccs1,161.1
C=C[N]C(C=C)c1ccncc1,C=C[N-]C(C=C)c1ccncc1,173.4
C=C[N]C(F)C=C,C=C[N-]C(F)C=C,174.5
C=C[N]C([SiH3])C=C,C=C[N-]C([SiH3])C=C,151.5
COc1ccc(C=C[O])cc1,COc1ccc(C=C[O-])cc1,190.4
N#CC=C[O],N#CC=C[O-],289.0